Computed bonds broken and formed (gas phase, 298.15 K, bond dissociation enthalpies in kJ/mol, ±2 kJ/mol)

OCCc1ncco1 + C -> Cc1cnc(CCO)o1 + [H][H]
Broken: C-H in OCCc1ncco1 509, C-H in C 438
Formed: C-C in Cc1cnc(CCO)o1 481, H-H in [H][H] 435
ΔH = 947 - 916 = 31 kJ/mol